Bond lengths and angles of CN(C)c1ccc(N(N)C(C)(C)C)cc1C#C/C=N/O, calculated (gas phase, atoms numbered as in the SMILES, hydrogens last)

| bond | length (Å) |
| --- | --- |
| C1-N2 | 1.459 |
| N2-C3 | 1.448 |
| N2-C4 | 1.404 |
| C4:C5 | 1.397 |
| C5:C6 | 1.390 |
| C6:C7 | 1.391 |
| C7-N8 | 1.435 |
| N8-N9 | 1.428 |
| N8-C10 | 1.489 |
| C10-C11 | 1.524 |
| C10-C12 | 1.530 |
| C10-C13 | 1.524 |
| C7:C14 | 1.392 |
| C14:C15 | 1.398 |
| C15-C16 | 1.425 |
| C16#C17 | 1.211 |
| C17-C18 | 1.418 |
| C18=N19 | 1.283 |
| N19-O20 | 1.395 |
| C15:C4 | 1.415 |

| angle | value (degrees) |
| --- | --- |
| C1-N2-C3 | 110.7 |
| C1-N2-C4 | 115.3 |
| C3-N2-C4 | 116.1 |
| N2-C4-C5 | 122.6 |
| N2-C4-C15 | 119.9 |
| C5-C4-C15 | 117.5 |
| C4-C5-C6 | 121.4 |
| C5-C6-C7 | 121.3 |
| C6-C7-N8 | 118.6 |
| C6-C7-C14 | 117.9 |
| N8-C7-C14 | 123.5 |
| C7-N8-N9 | 113.6 |
| C7-N8-C10 | 115.7 |
| N9-N8-C10 | 110.3 |